**Computed conformers (isolated molecules, atoms numbered as in the SMILES, hydrogens last, ±0.004 eV)**

C=CC[C@H]1CC[C@H]1CN

| conformer | shape | energy above the lowest (eV) |
| --- | --- | --- |
| 1 | C1-C2-C3-C4 -117°; C2-C3-C4-C5 75°; C6-C7-C8-N9 174°; C7-C8-N9-H23 -179° | 0.000 |
| 2 | C1-C2-C3-C4 -2°; C2-C3-C4-C5 -177°; C6-C7-C8-N9 -73°; C7-C8-N9-H23 57° | 0.016 |
| 3 | C1-C2-C3-C4 125°; C2-C3-C4-C5 177°; C6-C7-C8-N9 -179°; C7-C8-N9-H23 54° | 0.018 |
| 4 | C1-C2-C3-C4 -117°; C2-C3-C4-C5 75°; C6-C7-C8-N9 180°; C7-C8-N9-H23 -63° | 0.018 |
| 5 | C1-C2-C3-C4 -116°; C2-C3-C4-C5 70°; C6-C7-C8-N9 -74°; C7-C8-N9-H23 57° | 0.020 |

C=CC[C@H]1CC[C@@H]1CO

| conformer | shape | energy above the lowest (eV) |
| --- | --- | --- |
| 1 | C1-C2-C3-C4 -101°; C2-C3-C4-C5 -169°; C6-C7-C8-O9 -175°; C7-C8-O9-H23 60° | 0.000 |
| 2 | C1-C2-C3-C4 116°; C2-C3-C4-C5 -175°; C6-C7-C8-O9 68°; C7-C8-O9-H23 -57° | 0.016 |
| 3 | C1-C2-C3-C4 119°; C2-C3-C4-C5 -172°; C6-C7-C8-O9 -55°; C7-C8-O9-H23 68° | 0.017 |
| 4 | C1-C2-C3-C4 -116°; C2-C3-C4-C5 68°; C6-C7-C8-O9 -172°; C7-C8-O9-H23 -179° | 0.020 |
| 5 | C1-C2-C3-C4 -117°; C2-C3-C4-C5 69°; C6-C7-C8-O9 -53°; C7-C8-O9-H23 178° | 0.026 |

C=CC[C@H]1CC[C@@H]1Cl

| conformer | shape | energy above the lowest (eV) |
| --- | --- | --- |
| 1 | C1-C2-C3-C4 -115°; C2-C3-C4-C5 69° | 0.000 |
| 2 | C1-C2-C3-C4 117°; C2-C3-C4-C5 68° | 0.012 |
| 3 | C1-C2-C3-C4 -111°; C2-C3-C4-C5 -51° | 0.016 |
| 4 | C1-C2-C3-C4 3°; C2-C3-C4-C5 72° | 0.019 |
| 5 | C1-C2-C3-C4 -3°; C2-C3-C4-C5 178° | 0.053 |